Vibrations (computed, gas phase, harmonic)

C#CCO[P@@](=O)(O)OC, C4H7O4P

Harmonic vibrations (cm^-1): 28, 55, 81, 113, 120, 176, 210, 235, 310, 327, 377, 425, 492, 513, 602, 645, 689, 775, 875, 944, 960, 1030, 1060, 1091, 1123, 1193, 1223, 1304, 1320, 1409, 1487, 1495, 1511, 1518, 2181, 3058, 3078, 3137, 3141, 3175, 3463, 3859
Zero-point energy: 304 kJ/mol
Entropy at 298.15 K (vibrations below 60 cm^-1 counted as 60): 433.8 J/(mol K)
Rotational constants (GHz): 2.899, 0.963, 0.870

CC(=O)N/C=N/OC(=O)CCl, C5H7ClN2O3

Harmonic vibrations (cm^-1): 13, 23, 34, 47, 83, 103, 152, 200, 211, 294, 371, 379, 444, 542, 555, 604, 614, 650, 728, 813, 898, 963, 970, 1000, 1000, 1025, 1063, 1152, 1230, 1264, 1276, 1312, 1340, 1404, 1473, 1477, 1493, 1512, 1707, 1789, 1842, 3055, 3112, 3128, 3180, 3191, 3200, 3629
Zero-point energy: 338 kJ/mol
Entropy at 298.15 K (vibrations below 60 cm^-1 counted as 60): 473.5 J/(mol K)
Rotational constants (GHz): 2.376, 0.317, 0.289